# Computed bonds broken and formed (gas phase, 298.15 K, bond dissociation enthalpies in kJ/mol, machine-learned potential, ±2 kJ/mol)

ON=Cc1nnc[nH]1 + chloromethane, CCl → CC(=NO)c1nnc[nH]1 + hydrogen chloride, Cl; broken C-H in ON=Cc1nnc[nH]1 460, C-Cl in chloromethane, CCl 350; formed C-C in CC(=NO)c1nnc[nH]1 433, H-Cl in hydrogen chloride, Cl 431; ΔH 810 - 864 = -54 kJ/mol